## Computed bonds broken and formed (gas phase, 298.15 K, bond dissociation enthalpies in kcal/mol, ±0.6 kcal/mol)

OCc1ccc(-c2ccncc2)cc1 + water (O) → Oc1ccc(-c2ccncc2)cc1 + methanol (CO)
Broken: C-C in OCc1ccc(-c2ccncc2)cc1 99.4, O-H in water (O) 118.6
Formed: C-O in Oc1ccc(-c2ccncc2)cc1 111.9, C-H in methanol (CO) 96.0
ΔH = 218.0 - 207.9 = 10.1 kcal/mol

C=Cc1cncc(CO)c1 + hydrogen ([H][H]) → ethylene (C=C) + 3-hydroxymethylpyridine (OCc1cccnc1)
Broken: C-C in C=Cc1cncc(CO)c1 116.3, H-H in hydrogen ([H][H]) 104.1
Formed: C-H in ethylene (C=C) 110.5, C-H in 3-hydroxymethylpyridine (OCc1cccnc1) 113.1
ΔH = 220.4 - 223.6 = -3.2 kcal/mol